## Calculated bonds broken and formed (gas phase, 298.15 K, bond dissociation enthalpies in kJ/mol, machine-learned potential, ±2 kJ/mol)

CSc1nc(OC(C)=O)cs1 + Cl → CSc1nc(OC(C)=O)c(Cl)s1 + [H][H]; broken C-H in CSc1nc(OC(C)=O)cs1 496.9, Cl-H in Cl 431.1; formed C-Cl in CSc1nc(OC(C)=O)c(Cl)s1 404.8, H-H in [H][H] 435.4; ΔH 928.0 - 840.2 = 87.8 kJ/mol

CC(=O)Oc1cnc([N+](=O)[O-])cn1 + Cl → CC(=O)OCl + O=[N+]([O-])c1cnccn1; broken O-C in CC(=O)Oc1cnc([N+](=O)[O-])cn1 413.4, Cl-H in Cl 431.1; formed O-Cl in CC(=O)OCl 196.7, C-H in O=[N+]([O-])c1cnccn1 456.1; ΔH 844.5 - 652.8 = 191.7 kJ/mol